Enthalpies of homolysis, calculated (isolated molecules, 298.15 K, some bonds left out, ±0.7 kcal/mol):

**CC(OCNC(=O)NC1CN1)Oc1nc(CNN)no1**

bond: radicals formed, enthalpy of homolysis (kcal/mol)
C-N: [CH2]c1noc(OC(C)OCNC(=O)NC2CN2)n1 + [NH]N, 62.5
N-N: CC(OCNC(=O)NC1CN1)Oc1nc(C[NH])no1 + [NH2] (amino radical), 69.0
C-O: C[CH]OCNC(=O)NC1CN1 + NNCc1noc([O])n1, 78.4
N-H: CC(OCNC(=O)NC1CN1)Oc1nc(CN[NH])no1 + [H] (hydrogen atom), 82.8
N-H: CC(OCNC(=O)NC1CN1)Oc1nc(C[N]N)no1 + [H] (hydrogen atom), 83.6
C-H: CC(OCNC(=O)NC1CN1)Oc1nc([CH]NN)no1 + [H] (hydrogen atom), 87.7
C-O: CC([O])Oc1nc(CNN)no1 + [CH2]NC(=O)NC1CN1, 91.0
N-H: CC(OCNC(=O)NC1C[N]1)Oc1nc(CNN)no1 + [H] (hydrogen atom), 96.1
C-C: [CH3] (methyl radical) + NNCc1noc(O[CH]OCNC(=O)NC2CN2)n1, 96.3
C-N: CC(OCN[C]=O)Oc1nc(CNN)no1 + [NH]C1CN1, 97.1
C-H: C[C](OCNC(=O)NC1CN1)Oc1nc(CNN)no1 + [H] (hydrogen atom), 97.5
C-H: CC(O[CH]NC(=O)NC1CN1)Oc1nc(CNN)no1 + [H] (hydrogen atom), 98.0
C-O: C[CH]Oc1nc(CNN)no1 + [O]CNC(=O)NC1CN1, 99.9
C-H: CC(OCNC(=O)N[C]1CN1)Oc1nc(CNN)no1 + [H] (hydrogen atom), 101.1
C-N: CC(OCNC([NH])=O)Oc1nc(CNN)no1 + [CH]1CN1, 101.3
C-N: [CH2]OC(C)Oc1nc(CNN)no1 + [NH]C(=O)NC1CN1, 101.4
N-H: CC(OCNC(=O)[N]C1CN1)Oc1nc(CNN)no1 + [H] (hydrogen atom), 103.0
C-H: [CH2]C(OCNC(=O)NC1CN1)Oc1nc(CNN)no1 + [H] (hydrogen atom), 104.3
C-N: CC(OC[NH])Oc1nc(CNN)no1 + O=[C]NC1CN1, 104.3
C-H: CC(OCNC(=O)NC1[CH]N1)Oc1nc(CNN)no1 + [H] (hydrogen atom), 104.5
C-C: CC(OCNC(=O)NC1CN1)Oc1n[c]no1 + [CH2]NN, 108.2
N-H: CC(OC[N]C(=O)NC1CN1)Oc1nc(CNN)no1 + [H] (hydrogen atom), 109.0
C-O: CC([O])OCNC(=O)NC1CN1 + NNCc1n[c]on1, 119.5

**CC(Oc1cc(C#N)nc(C=O)n1)S(N)(=O)=O**

C-S: C[CH]Oc1cc(C#N)nc(C=O)n1 + N[S](=O)=O, 71.4
N-S: CC(Oc1cc(C#N)nc(C=O)n1)[S](=O)=O + [NH2] (amino radical), 79.6
C-O: C[CH]S(N)(=O)=O + N#Cc1cc([O])nc(C=O)n1, 86.3
C-C: [CH3] (methyl radical) + N#Cc1cc(O[CH]S(N)(=O)=O)nc(C=O)n1, 92.4
C-C: CC(Oc1cc(C#N)n[c]n1)S(N)(=O)=O + [CH]=O (formyl radical), 94.5
C-H: CC(Oc1cc(C#N)nc([C]=O)n1)S(N)(=O)=O + [H] (hydrogen atom), 95.3
C-H: C[C](Oc1cc(C#N)nc(C=O)n1)S(N)(=O)=O + [H] (hydrogen atom), 97.3
C-H: [CH2]C(Oc1cc(C#N)nc(C=O)n1)S(N)(=O)=O + [H] (hydrogen atom), 103.1
C-O: CC([O])S(N)(=O)=O + N#Cc1c[c]nc(C=O)n1, 109.6
N-H: CC(Oc1cc(C#N)nc(C=O)n1)S([NH])(=O)=O + [H] (hydrogen atom), 110.0
C-H: CC(Oc1[c]c(C#N)nc(C=O)n1)S(N)(=O)=O + [H] (hydrogen atom), 118.1
C-C: CC(Oc1c[c]nc(C=O)n1)S(N)(=O)=O + [C]#N, 124.5

**CC(Oc1ccccc1)Oc1n[nH]c([N+](=O)[O-])n1**

C-O: C[CH]Oc1n[nH]c([N+](=O)[O-])n1 + [O]c1ccccc1 (phenoxy radical), 70.9
C-O: C[CH]Oc1ccccc1 + [O]c1n[nH]c([N+](=O)[O-])n1, 75.3
C-C: [CH3] (methyl radical) + O=[N+]([O-])c1nc(O[CH]Oc2ccccc2)n[nH]1, 93.7
C-H: C[C](Oc1ccccc1)Oc1n[nH]c([N+](=O)[O-])n1 + [H] (hydrogen atom), 98.6
N-H: CC(OC1=N[N]C([N+](=O)[O-])=N1)Oc1ccccc1 + [H] (hydrogen atom), 100.0
C-O: CC([O])Oc1n[nH]c([N+](=O)[O-])n1 + [c]1ccccc1 (phenyl radical), 100.9
C-H: [CH2]C(Oc1ccccc1)Oc1n[nH]c([N+](=O)[O-])n1 + [H] (hydrogen atom), 104.6
C-O: CC([O])Oc1ccccc1 + O=[N+]([O-])c1n[c]n[nH]1, 111.1
C-H: CC(Oc1c[c]ccc1)Oc1n[nH]c([N+](=O)[O-])n1 + [H] (hydrogen atom), 112.7
C-H: CC(Oc1[c]cccc1)Oc1n[nH]c([N+](=O)[O-])n1 + [H] (hydrogen atom), 113.2
C-H: CC(Oc1cc[c]cc1)Oc1n[nH]c([N+](=O)[O-])n1 + [H] (hydrogen atom), 113.4